Calculated forces (eV/Å, ±0.009) and positions (Å), distorted molecules. Atoms in the order of the SMILES, hydrogens last

# O=[N+]([O-])NCCC(F)(F)F

Energy above the relaxed shape: 0.218 eV

atom Fx Fy Fz x y z
O1 0.103 -0.240 0.347 0.397 0.593 -2.491
N2 -1.556 -0.194 -1.538 -0.228 -0.389 -2.130
O3 1.745 0.431 1.413 -1.235 -0.849 -2.732
N4 0.290 0.276 -1.428 0.204 -1.072 -1.013
C5 0.702 1.864 -0.218 1.001 -0.345 -0.092
C6 -0.692 -0.125 -1.148 0.289 0.826 0.609
C7 0.340 -0.022 1.084 -0.698 0.357 1.635
F8 0.223 0.339 0.427 -1.614 -0.481 1.115
F9 0.288 -0.962 -0.306 -1.338 1.404 2.203
F10 -0.938 0.765 -1.170 -0.048 -0.331 2.653
H11 -1.027 -0.823 0.592 -0.557 -1.602 -0.694
H12 0.369 -1.016 0.756 1.356 -1.012 0.643
H13 -0.592 -0.224 0.252 1.888 0.047 -0.624
H14 0.269 -0.410 0.612 -0.239 1.448 -0.149
H15 0.476 0.341 0.322 0.996 1.453 1.108

# C=C(C)CC(=O)[C@@H](O)S(C)(=O)=O

Energy above the relaxed shape: 1.793 eV

atom Fx Fy Fz x y z
C1 -1.357 0.086 -0.668 -1.976 -1.459 0.407
C2 2.008 -0.251 1.551 -2.131 -0.215 -0.081
C3 1.715 -3.203 -3.379 -2.923 0.165 -1.243
C4 2.637 -1.983 -0.868 -1.288 0.884 0.528
C5 -4.161 -1.702 2.874 -0.010 1.193 -0.420
O6 1.278 1.171 -1.353 -0.010 2.234 -0.981
C7 1.523 4.775 -1.079 1.034 0.083 -0.534
O8 1.154 -7.194 1.910 1.972 0.677 -1.494
S9 3.218 2.578 -0.012 1.825 -0.022 1.100
C10 2.694 6.323 2.454 3.316 -0.897 0.631
O11 -0.903 -0.445 0.368 1.092 -0.867 1.973
O12 -1.183 -2.753 -0.980 2.223 1.347 1.527
H13 0.275 -0.272 0.057 -2.621 -2.213 -0.033
H14 0.197 0.255 -0.041 -1.409 -1.732 1.282
H15 -1.408 -0.479 1.694 -2.229 0.517 -2.130
H16 0.652 1.263 0.261 -3.492 -0.754 -1.608
H17 -1.971 2.408 0.470 -3.594 0.885 -1.002
H18 -0.836 1.796 0.164 -1.817 1.767 0.643
H19 -0.233 0.178 -0.009 -0.877 0.531 1.479
H20 -0.364 -1.354 -0.705 0.623 -0.849 -0.773
H21 -1.742 4.823 -0.573 1.740 1.517 -1.656
H22 -0.566 0.020 -0.352 3.895 -1.018 1.570
H23 -1.369 -5.228 -2.446 3.122 -1.760 0.248
H24 -1.255 -0.809 0.660 3.980 -0.250 -0.030